Calculated conformers (gas phase, atoms numbered as in the SMILES, hydrogens last, ±0.1 kcal/mol):

CC(C)CCCl:

conformer	shape	energy above the lowest (kcal/mol)
1	C1-C2-C4-C5 59°; C2-C4-C5-Cl6 62°	0.00
2	C1-C2-C4-C5 174°; C2-C4-C5-Cl6 -176°	0.49
3	C1-C2-C4-C5 -63°; C2-C4-C5-Cl6 179°	1.31
4	C1-C2-C4-C5 62°; C2-C4-C5-Cl6 -85°	1.98
5	C1-C2-C4-C5 -69°; C2-C4-C5-Cl6 78°	2.62

17
CC(C)CCCl conformer 1, 0.00 kcal/mol
C 0.07 0.15 -1.55
C 0.55 0.23 -0.11
C 1.00 1.64 0.24
C -0.53 -0.22 0.87
C -1.06 -1.63 0.68
Cl 0.24 -2.85 0.89
H 0.83 0.54 -2.23
H -0.83 0.76 -1.69
H -0.16 -0.87 -1.86
H 1.40 -0.45 0.01
H 0.17 2.34 0.13
H 1.80 1.97 -0.42
H 1.36 1.70 1.27
H -1.39 0.46 0.79
H -0.16 -0.12 1.90
H -1.82 -1.87 1.41
H -1.46 -1.78 -0.32

17
CC(C)CCCl conformer 2, 0.49 kcal/mol
C -0.13 -0.41 -1.89
C 0.38 -0.07 -0.50
C 0.58 1.44 -0.36
C -0.58 -0.62 0.55
C -0.08 -0.44 1.97
Cl -1.19 -1.21 3.15
H 0.56 -0.07 -2.66
H -1.10 0.07 -2.07
H -0.27 -1.49 -2.01
H 1.35 -0.56 -0.36
H -0.38 1.95 -0.43
H 1.22 1.81 -1.17
H 1.05 1.71 0.58
H -0.74 -1.68 0.38
H -1.55 -0.13 0.45
H 0.89 -0.90 2.11
H -0.01 0.61 2.26

17
CC(C)CCCl conformer 3, 1.31 kcal/mol
C -1.38 0.30 -0.93
C -0.14 -0.53 -0.63
C 1.10 0.09 -1.27
C 0.06 -0.77 0.88
C 0.29 0.50 1.67
Cl 0.47 0.12 3.41
H -1.56 0.34 -2.00
H -1.27 1.33 -0.58
H -2.26 -0.12 -0.45
H -0.28 -1.52 -1.07
H 1.26 1.11 -0.93
H 0.99 0.12 -2.36
H 2.00 -0.49 -1.04
H 0.90 -1.43 1.03
H -0.83 -1.27 1.28
H 1.20 1.01 1.38
H -0.54 1.19 1.60

17
CC(C)CCCl conformer 4, 1.98 kcal/mol
C -1.34 -0.56 -0.58
C -0.42 0.46 0.08
C -0.97 0.85 1.45
C 1.02 -0.04 0.24
C 1.77 -0.34 -1.04
Cl 1.46 -2.00 -1.67
H -1.04 -0.79 -1.60
H -1.35 -1.49 -0.02
H -2.36 -0.18 -0.61
H -0.39 1.35 -0.55
H -0.34 1.60 1.93
H -1.02 -0.02 2.10
H -1.97 1.26 1.36
H 1.58 0.75 0.75
H 1.04 -0.91 0.89
H 1.49 0.34 -1.84
H 2.84 -0.29 -0.89

CC(=O)OC[C@H](C=O)c1ccco1:

conformer	shape	energy above the lowest (kcal/mol)
1	C1-C2-O4-C5 -179°; C2-O4-C5-C6 72°; O4-C5-C6-C7 173°; C5-C6-C7-O8 4°; C5-C6-C9-C10 -121°	0.00
2	C1-C2-O4-C5 179°; C2-O4-C5-C6 -119°; O4-C5-C6-C7 -170°; C5-C6-C7-O8 6°; C5-C6-C9-C10 25°	0.96
3	C1-C2-O4-C5 -177°; C2-O4-C5-C6 91°; O4-C5-C6-C7 -62°; C5-C6-C7-O8 109°; C5-C6-C9-C10 -125°	0.99
4	C1-C2-O4-C5 -179°; C2-O4-C5-C6 -78°; O4-C5-C6-C7 -67°; C5-C6-C7-O8 -8°; C5-C6-C9-C10 -116°	1.02
5	C1-C2-O4-C5 -180°; C2-O4-C5-C6 -175°; O4-C5-C6-C7 -174°; C5-C6-C7-O8 4°; C5-C6-C9-C10 -120°	1.34

CN(/C=C/C1CC1)CS(C)(=O)=O:

conformer	shape	energy above the lowest (kcal/mol)
1	C1-N2-C3-C4 -1°; C3-C4-C5-C6 -147°; C1-N2-C8-S9 -69°; N2-C8-S9-C10 -63°	0.00
2	C1-N2-C3-C4 1°; C3-C4-C5-C6 33°; C1-N2-C8-S9 70°; N2-C8-S9-C10 63°	0.33
3	C1-N2-C3-C4 167°; C3-C4-C5-C6 34°; C1-N2-C8-S9 -73°; N2-C8-S9-C10 -63°	2.11

C1CC[C@H]2COCNC[C@@H]2C1:

conformer	shape	energy above the lowest (kcal/mol)
1	C5 on C4 equatorial; C9 on C10 equatorial	0.00
2	C5 on C4 equatorial; C9 on C10 equatorial	0.45
3	C5 on C4 equatorial; C9 on C10 equatorial	2.29
4	C5 on C4 equatorial; C9 on C10 equatorial	4.12
5	differs in other angles	6.84